Computed positions (Å) and forces (eV/Å, ±0.009), distorted molecules. Atoms in the order of the SMILES, hydrogens last

C#CCCC(=O)C=[N+]=[N-]:

Energy above the relaxed shape: 3.383 eV

15
positions, forces
C 2.407 -0.525 1.119 8.465 -9.519 0.599
C 1.682 0.308 1.074 -11.501 12.454 -0.475
C 0.455 1.403 0.998 1.546 -4.939 2.714
C -0.784 0.595 0.581 -1.896 1.427 1.256
C -0.769 0.153 -0.883 -1.509 -5.246 10.356
O -0.489 0.903 -1.645 2.770 7.539 -9.369
C -1.059 -1.211 -0.987 -0.800 -4.958 2.830
N -0.920 -1.779 -2.120 -0.776 -3.852 -8.928
N -0.939 -2.260 -3.256 0.484 3.069 7.234
H 3.112 -1.284 1.205 0.599 -0.657 -0.019
H 0.700 2.021 0.211 0.472 2.060 -1.004
H 0.246 1.772 2.067 0.765 0.057 -1.983
H -1.022 -0.230 1.349 0.105 1.463 -1.256
H -1.583 1.454 0.508 0.772 -1.841 0.690
H -1.220 -2.057 -0.065 0.505 2.943 -2.646

N#C/C=C(\CCO)C1CC1:

Energy above the relaxed shape: 5.666 eV

21
positions, forces
N 0.785 3.264 1.722 -0.397 -0.605 -0.728
C 0.240 2.530 0.997 0.152 0.217 0.690
C -0.452 1.588 0.154 1.708 20.210 -5.968
C -0.636 0.477 0.268 -1.373 -24.038 5.572
C 0.050 -0.242 1.610 0.186 0.294 -4.075
C 1.422 -0.901 1.218 -2.354 0.845 -4.866
O 2.360 0.042 0.614 -1.248 1.469 2.963
C -1.171 -0.776 -0.603 10.883 14.075 -8.970
C -1.523 -0.197 -2.118 2.207 -0.617 0.844
C -0.238 -1.116 -1.776 -3.784 0.348 0.222
H -0.814 2.002 -0.870 0.598 0.156 1.708
H -0.556 -1.078 1.874 -0.706 -0.248 0.822
H 0.209 0.518 2.338 -0.058 0.246 0.953
H 1.677 -1.282 2.095 2.266 -1.620 3.742
H 1.263 -1.843 0.497 0.402 2.377 1.241
H 2.291 0.872 1.262 0.472 -2.534 -2.229
H -1.773 -1.249 -0.201 -9.906 -8.539 6.513
H -1.262 0.839 -2.560 -0.455 -1.638 1.577
H -2.400 -0.608 -2.605 0.356 -0.407 0.072
H 0.697 -0.611 -1.818 0.542 0.041 0.040
H -0.350 -2.135 -2.114 0.509 -0.032 -0.122